**Bond dissociation enthalpies (computed, isolated molecules, 298.15 K, machine-learned potential, ±0.02 eV)**

**COc1cccc(Cc2ccccc2)n1**

bond	radicals formed	bond dissociation enthalpy (eV)
C-H	COc1[c]ccc(Cc2ccccc2)n1 + hydrogen atom ([H])	4.981
C-H	COc1cc[c]c(Cc2ccccc2)n1 + hydrogen atom ([H])	4.953
C-H	COc1cccc(Cc2[c]cccc2)n1 + hydrogen atom ([H])	4.896
C-H	COc1cccc(Cc2cc[c]cc2)n1 + hydrogen atom ([H])	4.891
C-H	COc1cccc(Cc2c[c]ccc2)n1 + hydrogen atom ([H])	4.873
C-H	COc1c[c]cc(Cc2ccccc2)n1 + hydrogen atom ([H])	4.864
C-O	methoxy radical (C[O]) + [c]1cccc(Cc2ccccc2)n1	4.525
C-H	[CH2]Oc1cccc(Cc2ccccc2)n1 + hydrogen atom ([H])	4.262
C-C	[CH2]c1cccc(OC)n1 + phenyl radical ([c]1ccccc1)	3.945
C-C	COc1ccc[c]n1 + benzyl radical ([CH2]c1ccccc1)	3.812
C-H	COc1cccc([CH]c2ccccc2)n1 + hydrogen atom ([H])	3.510
C-O	methyl radical ([CH3]) + [O]c1cccc(Cc2ccccc2)n1	3.126

**COc1cccc(NC(C)=O)n1**

bond	radicals formed	bond dissociation enthalpy (eV)
C-H	COc1[c]ccc(NC(C)=O)n1 + hydrogen atom ([H])	5.022
C-H	COc1cc[c]c(NC(C)=O)n1 + hydrogen atom ([H])	5.011
C-H	COc1c[c]cc(NC(C)=O)n1 + hydrogen atom ([H])	4.884
C-N	COc1ccc[c]n1 + CC([NH])=O	4.807
C-O	methoxy radical (C[O]) + CC(=O)Nc1ccc[c]n1	4.528
N-H	COc1cccc([N]C(C)=O)n1 + hydrogen atom ([H])	4.285
C-H	[CH2]Oc1cccc(NC(C)=O)n1 + hydrogen atom ([H])	4.264
C-H	[CH2]C(=O)Nc1cccc(OC)n1 + hydrogen atom ([H])	4.245
C-C	COc1cccc(N[C]=O)n1 + methyl radical ([CH3])	3.832
C-N	COc1cccc([NH])n1 + acetyl radical (C[C]=O)	3.676
C-O	methyl radical ([CH3]) + CC(=O)Nc1cccc([O])n1	3.077

**COc1cccc(OC)n1**

bond	radicals formed	bond dissociation enthalpy (eV)
C-H	COc1[c]ccc(OC)n1 + hydrogen atom ([H])	5.038
C-H	COc1c[c]cc(OC)n1 + hydrogen atom ([H])	4.881
C-O	methoxy radical (C[O]) + COc1ccc[c]n1	4.519
C-H	[CH2]Oc1cccc(OC)n1 + hydrogen atom ([H])	4.252
C-O	methyl radical ([CH3]) + COc1cccc([O])n1	2.948